Enthalpies of isomers of C9H10N2O (calculated, gas phase, 298.15 K, machine-learned potential, ±2 kJ/mol):

| isomer | relative enthalpy (kJ/mol) |
| --- | --- |
| NC(=O)/C=C/c1cccc(N)c1 | 0.0 |
| C/C(=C\C(N)=O)c1ccncc1 | 31.3 |
| OCCc1cc2ncccc2[nH]1 | 34.0 |
| CC(=O)N/C=C/c1ccncc1 | 37.2 |
| COc1cc2cccc(N)c2[nH]1 | 52.5 |
| CC(=O)Cc1ccc(CC#N)[nH]1 | 63.8 |
| CC(=O)/C=N/Cc1ccncc1 | 115.1 |
| N#CCOc1cccc(CN)c1 | 123.1 |
| COc1ccc(CN=C=N)cc1 | 148.6 |
| C=Cc1cc(C#N)c(N(C)C)o1 | 182.9 |
| C=CC[C@@H](N=O)c1ccncc1 | 329.2 |
| C(#CC1CCCC1)c1cnon1 | 415.4 |